Effects of one substituent (calculated, gas phase)

Length of the C-C bond

substituent	molecule	length of the C-C bond (Å)
chloromethyl	C=Cc1cccc(CCCl)c1	1.505
carbamoyl	C=Cc1cccc(CC(N)=O)c1	1.502
ethyl	C=Cc1cccc(CCC)c1	1.505
hydroxymethyl	C=Cc1cccc(CCO)c1	1.503
amino	C=Cc1cccc(CN)c1	1.508
cyclobutyl	C=Cc1cccc(CC2CCC2)c1	1.504
methoxymethyl	C=Cc1cccc(CCOC)c1	1.503
methylthio	C=Cc1cccc(CSC)c1	1.501
cyanomethyl	C=Cc1cccc(CCC#N)c1	1.504
propargyl	C#CCCc1cccc(C=C)c1	1.503
chloro	C=Cc1cccc(CCl)c1	1.494
2-hydroxyethyl	C=Cc1cccc(CCCO)c1	1.504
vinyl	C=CCc1cccc(C=C)c1	1.503
benzyl	C=Cc1cccc(CCc2ccccc2)c1	1.503
H	C=Cc1cccc(C)c1	1.503

substituent	molecule	length of the C-C bond (Å)
isopropenyl	C=C(C)c1cccc(Cc2ccccc2)c1	1.511
ethynyl	C#Cc1cccc(Cc2ccccc2)c1	1.508
methylthio	CSc1cccc(Cc2ccccc2)c1	1.513
aminomethyl	NCc1cccc(Cc2ccccc2)c1	1.510
tert-butyl	CC(C)(C)c1cccc(Cc2ccccc2)c1	1.513
acetamido	CC(=O)Nc1cccc(Cc2ccccc2)c1	1.510
methylsulfonyloxy	CS(=O)(=O)Oc1cccc(Cc2ccccc2)c1	1.511
fluoro	Fc1cccc(Cc2ccccc2)c1	1.509
methyl	Cc1cccc(Cc2ccccc2)c1	1.510
cyanomethyl	N#CCc1cccc(Cc2ccccc2)c1	1.512

Length of the N:N bond

substituent	molecule	length of the N:N bond (Å)
acetamido	CC(=O)Nc1ccc(Cc2ccccc2)nn1	1.332
dimethylamino	CN(C)c1ccc(Cc2ccccc2)nn1	1.336
formyl	O=Cc1ccc(Cc2ccccc2)nn1	1.333
amino	Nc1ccc(Cc2ccccc2)nn1	1.339
nitro	O=[N+]([O-])c1ccc(Cc2ccccc2)nn1	1.335
hydroxymethyl	OCc1ccc(Cc2ccccc2)nn1	1.341
tert-butyl	CC(C)(C)c1ccc(Cc2ccccc2)nn1	1.332
aminomethyl	NCc1ccc(Cc2ccccc2)nn1	1.340
methoxycarbonyl	COC(=O)c1ccc(Cc2ccccc2)nn1	1.332
cyclopropyl	c1ccc(Cc2ccc(C3CC3)nn2)cc1	1.335
methylsulfonyl	CS(=O)(=O)c1ccc(Cc2ccccc2)nn1	1.335
trifluoromethyl	FC(F)(F)c1ccc(Cc2ccccc2)nn1	1.330
hydroxy	Oc1ccc(Cc2ccccc2)nn1	1.342
acetyl	CC(=O)c1ccc(Cc2ccccc2)nn1	1.335
vinyl	C=Cc1ccc(Cc2ccccc2)nn1	1.335
acetoxy	CC(=O)Oc1ccc(Cc2ccccc2)nn1	1.341
bromo	Brc1ccc(Cc2ccccc2)nn1	1.343
H	c1ccc(Cc2cccnn2)cc1	1.337
methylthio	CSc1ccc(Cc2ccccc2)nn1	1.345
carboxy	O=C(O)c1ccc(Cc2ccccc2)nn1	1.332